**Calculated electron affinities of radicals (isolated molecules, 298.15 K, from a machine-learned potential, ±0.03 eV)**

radical,anion,electron affinity (eV)
O=C(O)[CH]CC1CC1,O=C(O)[CH-]CC1CC1,1.716
[CH2]C(=O)Nc1cc(O)nc(C(C)C)n1,[CH2-]C(=O)Nc1cc(O)nc(C(C)C)n1,2.270
[O]C(=O)CCC1CC1,O=C([O-])CCC1CC1,3.379
CC(=O)[N]c1cc(O)nc(C(C)C)n1,CC(=O)[N-]c1cc(O)nc(C(C)C)n1,3.395
CC(=O)Nc1cc([O])nc(C(C)C)n1,CC(=O)Nc1cc([O-])nc(C(C)C)n1,3.557